# Reaction thermochemistry (computed, gas phase, 298.15 K, machine-learned potential, ±0.03 eV)

| reaction | ΔH (eV) | ΔG (eV) | log10 K |
| --- | --- | --- | --- |
| C=CN1CCC(N(C)C)C1 + O = CC(O)N1CCC(N(C)C)C1 | -0.465 | 0.034 | -0.6 |
| C=CN1CCC(N(C)C)C1 + ClCl = C=CN1CCC(N(C)CCl)C1 + Cl | -1.495 | -1.473 | 24.9 |
| C=CN1CCC(N(C)C)C1 + Cl = CN(C)C1CCN(CCCl)C1 | -0.384 | 0.070 | -1.2 |
| C=CN1CCC(N(C)C)C1 + C=CC=C = CN(C)C1CCN(C2CC=CCC2)C1 | -1.495 | -0.842 | 14.2 |
| C=CN1CCC(N(C)C)C1 + [H][H] = CCN1CCC(N(C)C)C1 | -1.078 | -0.698 | 11.8 |
| C=CN1CCC(N(C)C)C1 + BrBr = CN(C)C1CCN(C(Br)CBr)C1 | -1.224 | -0.718 | 12.1 |
| C=CN1CCC(N(C)C)C1 + ClCl = C=CN1CCC(N(C)C)C1Cl + Cl | -1.504 | -1.476 | 24.9 |
| C=CN1CCC(N(C)C)C1 + Br = CN(C)C1CCN(CCBr)C1 | -0.464 | 0.015 | -0.3 |
| CC(C)(C)CS(=O)(=O)NC[N+](=O)[O-] + ClCl = CC(C)(C)C(Cl)S(=O)(=O)NC[N+](=O)[O-] + Cl | -1.033 | -1.012 | 17.1 |
| CC(C)(C)CS(=O)(=O)NC[N+](=O)[O-] + C = CC(C)(C)C + CS(=O)(=O)NC[N+](=O)[O-] | 0.072 | -0.001 | 0.0 |
| CC(C)(C)CS(=O)(=O)NC[N+](=O)[O-] + 3 [H][H] = CC(C)(C)CS(=O)(=O)NCN + 2 O | -4.637 | -4.507 | 76.2 |
| CC(C)(C)CS(=O)(=O)NC[N+](=O)[O-] + ClCl = CC(C)(C)CS(=O)(=O)NC(Cl)[N+](=O)[O-] + Cl | -1.005 | -0.971 | 16.4 |
| COc1nc(C(N)=O)c[nH]1 + ClCl = COc1nc(C(N)=O)c(Cl)[nH]1 + Cl | -1.050 | -1.031 | 17.4 |
| COc1nc(C(N)=O)c[nH]1 + C = COc1nc(C)c[nH]1 + NC=O | 0.514 | 0.406 | -6.9 |
| COc1nc(C(N)=O)c[nH]1 + ClCl = NC(=O)c1c[nH]c(OCCl)n1 + Cl | -1.234 | -1.199 | 20.3 |
| COc1nc(C(N)=O)c[nH]1 + O[N+](=O)[O-] = COc1nc(C(N)=O)c([N+](=O)[O-])[nH]1 + O | -0.938 | -0.850 | 14.4 |
| COc1nc(C(N)=O)c[nH]1 + O = COc1nc(C(=O)O)c[nH]1 + N | 0.152 | 0.179 | -3.0 |